# Computed heats of reaction (gas phase, 298.15 K, ±0.02 eV)

reaction: heat of reaction (eV); Gibbs energy of reaction (eV)
CSCNCN + ClCl = CSC(Cl)NCN + Cl: -1.386; -1.383
CSCNCN + OO = CS(=O)CNCN + O: -2.313; -2.223
CSCNCN + ClCl = CSCNC(N)Cl + Cl: -1.576; -1.577
CSCNCN(C)C + ClCl = CSC(Cl)NCN(C)C + Cl: -1.439; -1.411
CSCNCN(C)C + OO = CN(C)CNCS(C)=O + O: -2.308; -2.220
CSCNCN(C)C + ClCl = CSCNCN(C)CCl + Cl: -1.425; -1.420
CSCNCNC(C)=O + C = CC + CSCNCNC=O: 0.472; 0.455
CSCNCNC(C)=O + ClCl = CSC(Cl)NCNC(C)=O + Cl: -1.380; -1.340
CSCNCNC(C)=O + ClCl = CSCNCNC(=O)CCl + Cl: -1.057; -1.009
CSCNCNC(C)=O + OO = CC(=O)NCNCS(C)=O + O: -2.324; -2.234
CSCNCO + OO = CS(=O)CNCO + O: -2.369; -2.251
CSCNCO + ClCl = OCNCSCCl + Cl: -1.191; -1.173
CSCNCO + ClCl = CSCNC(O)Cl + Cl: -1.492; -1.473
CSCNCO = CSCNC=O + [H][H]: 0.065; -0.311
CSCNCOC(C)=O + ClCl = CSCNCOC(=O)CCl + Cl: -0.982; -0.934
CSCNCOC(C)=O + O = CC(=O)O + CSCNCO: 0.186; 0.124
CSCNCOC(C)=O + C = CC + CSCNCOC=O: 0.485; 0.465
CSCNCOC(C)=O + OO = CC(=O)OCNCS(C)=O + O: -2.182; -2.113
CSCNCS(C)(=O)=O + ClCl = CSC(Cl)NCS(C)(=O)=O + Cl: -1.336; -1.308
CSCNCS(C)(=O)=O + ClCl = CS(=O)(=O)CNCSCCl + Cl: -1.127; -1.086
CSCNCS(C)(=O)=O + OO = CS(=O)CNCS(C)(=O)=O + O: -2.228; -2.150
ClCNCBr + N = NCNCCl + Br: 0.090; 0.118
ClCNCBr + Cl = ClCNCCl + Br: 0.105; 0.101
ClCNCBr + O = OCNCBr + Cl: 0.004; 0.041
ClCNCBr + ClCl = ClC(Cl)NCBr + Cl: -1.153; -1.120
ClCNCC1CC1 + ClCl = ClC(Cl)NCC1CC1 + Cl: -1.151; -1.128
ClCNCC1CC1 + [H][H] = CCCCNCCl: -1.509; -1.177
ClCNCC1CC1 + O = OCNCC1CC1 + Cl: 0.284; 0.332
ClCNCC1CC1 + C = CC1CC1 + CNCCl: 0.225; 0.138